**Calculated electron affinities of radicals (isolated molecules, 298.15 K, ±0.5 kcal/mol)**

radical: anion; electron affinity (kcal/mol)
C=CCC(C)[O]: C=CCC(C)[O-]; 48.3
C=CC([O])CC: C=CC([O-])CC; 49.0
C=CCC([O])CC1CCC1: C=CCC([O-])CC1CCC1; 51.0
C=CCC([O])CC(C)(C)C: C=CCC([O-])CC(C)(C)C; 52.4
C=CCC(O)[CH]C=O: C=CCC(O)[CH-]C=O; 53.9
C=CC(O)[CH]S(C)(=O)=O: C=CC(O)[CH-]S(C)(=O)=O; 58.0
C=CCC([O])CC=O: C=CCC([O-])CC=O; 58.9
[CH2]S(=O)(=O)CC(O)C=C: C=CC(O)CS([CH2-])(=O)=O; 61.1
C=CC([O])CS(C)(=O)=O: C=CC([O-])CS(C)(=O)=O; 70.2
C=CCC(O)CB([O])O: C=CCC(O)CB([O-])O; 71.5